**Dissociation curves (calculated, isolated molecules, molecules kept rigid in the shapes that they have in contact, zero with the same shapes far apart, machine-learned potential, ±0.1 kcal/mol)**

CC(=S)C(C)C and CC#N, S···C

distance (Å): interaction energy (kcal/mol)
3.14: -3.0
3.34: -4.9
3.54: -5.3
3.74: -5.0
3.94: -4.5
4.24: -3.6
4.54: -2.8
5.04: -1.9
5.54: -1.3
6.54: -0.7
7.54: -0.4
9.54: -0.2

CSNC(=O)O and C=O, H···O

1.45: -0.4
1.65: -5.1
1.85: -6.1
2.05: -5.6
2.25: -4.7
2.55: -3.3
2.85: -2.3
3.35: -1.2
3.85: -0.6
4.85: -0.2
5.85: -0.1
7.85: 0.0